# Geometry (computed, gas phase, Å, at the energy minimum)

## N#C[C@@H]1CCC=C[C@@H]1c1ccncc1, C12H12N2

26
C12H12N2
N 2.7258 0.2724 0.7788
C 0.6048 -1.5091 -1.2817
C 1.6650 0.7146 0.6510
C -0.1367 1.7950 1.9147
H -1.1465 2.1922 1.7981
H 0.3674 2.1027 -0.1728
H -1.4724 -1.6989 0.7712
C -1.0120 -0.7743 1.0970
C -0.2368 -0.4009 -1.2646
C -0.6175 0.1308 -2.4933
H -1.0012 -1.3673 3.0966
C 1.0202 -2.0212 -2.5051
H -1.6092 0.7972 -0.2060
H 0.9441 -1.9636 -0.3613
C 0.3148 1.2805 0.5423
H -0.4415 -0.0569 -4.6261
C -0.6979 0.2349 0.0234
H 0.5069 2.6117 2.2384
H 0.8858 0.4523 3.2616
C -0.1504 -0.4554 -3.6628
N 0.6578 -1.5175 -3.6873
H -0.6764 0.9854 3.8352
C -0.7578 -0.5814 2.3926
H 1.6788 -2.8793 -2.5368
H -1.2778 0.9869 -2.5443
C -0.1372 0.6691 2.9414

Rotational constants (GHz): 1.496, 0.468, 0.446

## N#CC[C@@H]1C=CCCC1, C8H11N

20
C8H11N
H -1.6989 0.5906 1.6585
C -0.5955 -0.5839 0.2134
N -4.0085 -0.1710 -0.3390
C -0.3969 0.5380 -0.8007
H 1.0665 1.1525 -2.2675
C -3.0549 -0.2410 0.3110
H 3.0369 0.2649 -0.8730
C 0.9636 0.4140 -1.4729
H -0.4549 1.4989 -0.2788
H -1.2019 0.5217 -1.5356
C -1.8254 -0.3368 1.0977
H -1.9439 -1.1441 1.8207
H 1.0419 -0.5715 -1.9388
H 2.1998 1.6353 -0.1897
C 2.0813 0.5788 -0.4494
C 0.6197 -0.7438 1.0859
H 0.5037 -1.3254 1.9941
C 1.8078 -0.2080 0.7991
H 2.6280 -0.3485 1.4928
H -0.7684 -1.5206 -0.3278

Rotational constants (GHz): 3.850, 0.979, 0.819

## N#CC[C@@H]1C=CCC[C@@H]1C#N, C9H10N2

21
C9H10N2
H -0.7965 2.9702 0.2146
C 1.8532 -0.5870 0.9730
H -0.7808 0.0192 -2.1744
H 1.3487 -0.5891 1.9400
C -1.7689 1.1704 -0.6427
H 2.7375 0.0437 1.0596
H 1.4660 -0.0851 -1.0637
H -2.2512 1.7746 -1.4119
H 1.3657 2.0193 0.5985
C 2.2830 -1.9490 0.6583
H -0.0743 -1.8523 -0.6982
H -2.1677 -0.7942 -1.4586
C 0.9245 -0.0311 -0.1144
C 0.5790 1.4033 0.1788
C -0.3469 -0.8772 -0.2919
C -0.6237 1.9342 -0.0478
C -0.9963 -1.1142 1.0035
N 2.5946 -3.0213 0.3588
C -1.3136 -0.1562 -1.2383
N -1.5085 -1.2757 2.0278
H -2.5238 0.9976 0.1292

Rotational constants (GHz): 1.844, 0.848, 0.740

## N#CC[C@@H]1C=CCC[C@H]1C#N, C9H10N2

21
C9H10N2
H 1.6081 0.5045 1.8577
H 0.0183 -0.3983 -1.4061
C 0.0919 0.9070 0.3003
H 0.4973 2.5400 -1.0739
C 2.0551 1.1585 -1.1967
H -2.1062 -0.6176 0.7614
C -1.5979 0.9034 -1.4830
H -2.0881 -1.5951 -0.6999
C -0.4679 -2.0169 0.6719
N -2.3109 1.6006 -2.0691
C -1.4540 -1.0653 0.0091
C 1.0506 1.8755 -0.4096
H -0.9985 -2.6843 1.3519
N 2.8204 0.5542 -1.8178
H 0.0005 -2.6586 -0.0797
H 1.2009 -1.8386 2.1233
C -0.6923 0.0534 -0.7069
C 0.5970 -1.2754 1.4234
H 1.5644 2.4940 0.3257
C 0.8322 0.0279 1.2699
H -0.6208 1.5311 0.8480

Rotational constants (GHz): 1.212, 1.153, 0.725

## N#CC[C@@H]1C=CCC[C@@H]1C1CC1, C11H15N

27
C11H15N
H 0.0855 1.6660 0.3033
C 1.5685 -1.6647 -1.0294
C -1.4336 0.3449 -1.7339
C -1.8561 0.3735 1.5827
H 2.0249 0.6820 1.4349
C 2.1536 -1.1065 0.2330
C -0.6717 0.2045 2.4933
H -1.5548 0.1033 -2.7904
C 0.6331 -1.0332 -1.7419
C 0.0531 0.3022 -1.3551
H 3.2380 -1.2283 0.2175
H -1.9954 -0.3897 -1.1575
H 2.3904 0.9727 -0.2609
C -0.5716 -0.2033 1.0517
H -0.5781 -1.2702 0.8639
H -0.1450 1.1005 2.7896
H 0.5533 1.0780 -1.9451
C -2.0181 1.6643 -1.4995
C 1.7902 0.3631 0.4190
C 0.3082 0.6089 0.1286
H -2.1138 1.3784 1.2826
H 1.9295 -2.6275 -1.3701
N -2.4486 2.7200 -1.3061
H -2.6963 -0.2910 1.7176
H 1.7989 -1.6942 1.0852
H -0.7113 -0.5689 3.2449
H 0.2673 -1.4848 -2.6578

Rotational constants (GHz): 1.270, 0.830, 0.598

## N#CC[C@@H]1C=CCC[C@@H]1CCl, C9H12ClN

23
C9H12ClN
H 1.1768 2.1120 1.0136
H 1.8763 0.4116 -2.2508
H -0.1329 1.8874 2.1568
C 0.3505 -1.2379 -0.7292
C -1.8499 -1.1538 0.4580
H -2.2790 0.5984 1.5151
H -0.5198 0.3929 -1.7942
H -1.5271 -2.0182 -1.4566
C -0.9941 -1.9182 -0.5062
Cl 1.3518 2.6278 -1.7119
C 1.4943 0.8785 -1.3477
H -0.9268 1.8900 -0.1088
H 2.2412 0.7805 -0.5625
H 0.8495 -1.6746 -1.5965
H -2.6999 -1.6682 0.8889
H -0.8430 -2.9327 -0.1350
H 0.9944 -1.4115 0.1331
C -0.5008 0.9507 0.2527
C 0.4522 1.3871 1.3843
C 0.1665 0.2650 -0.9512
N 1.7638 -0.5732 2.5232
C -1.6229 0.1152 0.8000
C 1.1789 0.2912 2.0248

Rotational constants (GHz): 1.250, 0.735, 0.610